# Molecules in contact (calculated, gas phase, best geometry found, against the relaxed molecules far apart, ±0.4 kJ/mol)

| pair | interaction energy (kJ/mol) | closest contact |
| --- | --- | --- |
| formamide (NC=O) with chlorobenzene (Clc1ccccc1) | -17 | H···C 2.66 Å |